Computed isomers (isolated molecules, 298.15 K, machine-learned potential, ±0.9 kJ/mol):

C10H16O:

{"isomer": "C1C[C@@H]2C[C@H]3CC[C@@H]3C[C@H]2O1", "enthalpy_above_the_lowest_of_these_kj_per_mol": 36}
{"isomer": "C1C[C@@H]2C[C@@H]3CC[C@H]3C[C@H]2O1", "enthalpy_above_the_lowest_of_these_kj_per_mol": 21}
{"isomer": "C1C[C@@H]2C[C@@H]3CC[C@H]3C[C@@H]2O1", "enthalpy_above_the_lowest_of_these_kj_per_mol": 14}
{"isomer": "C1C[C@@H]2C[C@@H]3CC[C@@H]3C[C@H]2O1", "enthalpy_above_the_lowest_of_these_kj_per_mol": 0}

C5H10O:

{"isomer": "C[C@@H]1CCCO1", "enthalpy_above_the_lowest_of_these_kj_per_mol": 37}
{"isomer": "CC(C)CC=O", "enthalpy_above_the_lowest_of_these_kj_per_mol": 23}
{"isomer": "CCCC(C)=O", "enthalpy_above_the_lowest_of_these_kj_per_mol": 0}

C5H12N2OS:

{"isomer": "CS[C@@]1(N)NCO[C@H]1C", "enthalpy_above_the_lowest_of_these_kj_per_mol": 3}
{"isomer": "CS[C@@]1(N)NCO[C@@H]1C", "enthalpy_above_the_lowest_of_these_kj_per_mol": 0}